Effects of one substituent (calculated, isolated molecules, 298.15 K, from a machine-learned potential, ±0.5 kcal/mol)

Bond dissociation enthalpy:

substituent	molecule	product	bond dissociation enthalpy (kcal/mol)
dimethylamino	COc1ccc2ccc(N(C)C)nc2c1	COc1c[c]c2ccc(N(C)C)nc2c1 + [H]	112.7
amino	COc1ccc2ccc(N)nc2c1	COc1c[c]c2ccc(N)nc2c1 + [H]	112.7
cyclopropyl	COc1ccc2ccc(C3CC3)nc2c1	COc1c[c]c2ccc(C3CC3)nc2c1 + [H]	112.8
methyl	COc1ccc2ccc(C)nc2c1	COc1c[c]c2ccc(C)nc2c1 + [H]	112.8
tert-butyl	COc1ccc2ccc(C(C)(C)C)nc2c1	COc1c[c]c2ccc(C(C)(C)C)nc2c1 + [H]	112.9
isopropyl	COc1ccc2ccc(C(C)C)nc2c1	COc1c[c]c2ccc(C(C)C)nc2c1 + [H]	112.9
phenyl	COc1ccc2ccc(-c3ccccc3)nc2c1	COc1c[c]c2ccc(-c3ccccc3)nc2c1 + [H]	112.9
vinyl	C=Cc1ccc2ccc(OC)cc2n1	C=Cc1ccc2[c]cc(OC)cc2n1 + [H]	112.9
methylthio	COc1ccc2ccc(SC)nc2c1	COc1c[c]c2ccc(SC)nc2c1 + [H]	112.9
H	COc1ccc2cccnc2c1	COc1c[c]c2cccnc2c1 + [H]	112.9
hydroxy	COc1ccc2ccc(O)nc2c1	COc1c[c]c2ccc(O)nc2c1 + [H]	113.0
ethynyl	C#Cc1ccc2ccc(OC)cc2n1	C#Cc1ccc2[c]cc(OC)cc2n1 + [H]	113.1
hydroxymethyl	COc1ccc2ccc(CO)nc2c1	COc1c[c]c2ccc(CO)nc2c1 + [H]	113.1
methoxycarbonyl	COC(=O)c1ccc2ccc(OC)cc2n1	COC(=O)c1ccc2[c]cc(OC)cc2n1 + [H]	113.1
fluoro	COc1ccc2ccc(F)nc2c1	COc1c[c]c2ccc(F)nc2c1 + [H]	113.1
chloro	COc1ccc2ccc(Cl)nc2c1	COc1c[c]c2ccc(Cl)nc2c1 + [H]	113.2
acetyl	COc1ccc2ccc(C(C)=O)nc2c1	COc1c[c]c2ccc(C(C)=O)nc2c1 + [H]	113.2
carbamoyl	COc1ccc2ccc(C(N)=O)nc2c1	COc1c[c]c2ccc(C(N)=O)nc2c1 + [H]	113.2
cyano	COc1ccc2ccc(C#N)nc2c1	COc1c[c]c2ccc(C#N)nc2c1 + [H]	113.4
nitro	COc1ccc2ccc([N+](=O)[O-])nc2c1	COc1c[c]c2ccc([N+](=O)[O-])nc2c1 + [H]	113.5

substituent	molecule	product	bond dissociation enthalpy (kcal/mol)
vinyl	C=CCC(O)COS(=O)(=O)O	C=C[CH]C(O)COS(=O)(=O)O + [H]	88.7
cyano	N#CCC(O)COS(=O)(=O)O	N#C[CH]C(O)COS(=O)(=O)O + [H]	96.4
cyclopropyl	O=S(=O)(O)OCC(O)CC1CC1	O=S(=O)(O)OCC(O)[CH]C1CC1 + [H]	97.3
chloro	O=S(=O)(O)OCC(O)CCl	O=S(=O)(O)OCC(O)[CH]Cl + [H]	98.9
fluoro	O=S(=O)(O)OCC(O)CF	O=S(=O)(O)OCC(O)[CH]F + [H]	102.2
H	CC(O)COS(=O)(=O)O	[CH2]C(O)COS(=O)(=O)O + [H]	103.0
trifluoromethyl	O=S(=O)(O)OCC(O)CC(F)(F)F	O=S(=O)(O)OCC(O)[CH]C(F)(F)F + [H]	103.7

Proton affinity:

substituent	molecule	product	proton affinity (kcal/mol)
trifluoromethyl	FC(F)(F)c1nc(Br)cs1	FC(F)(F)c1[nH+]c(Br)cs1	202.1
formyl	O=Cc1nc(Br)cs1	O=Cc1[nH+]c(Br)cs1	205.1
methylsulfonyl	CS(=O)(=O)c1nc(Br)cs1	CS(=O)(=O)c1[nH+]c(Br)cs1	206.1
chloro	Clc1nc(Br)cs1	Clc1[nH+]c(Br)cs1	206.4
carbamoyl	NC(=O)c1nc(Br)cs1	NC(=O)c1[nH+]c(Br)cs1	207.7
carboxy	O=C(O)c1nc(Br)cs1	O=C(O)c1[nH+]c(Br)cs1	208.0
hydroxy	Oc1nc(Br)cs1	Oc1[nH+]c(Br)cs1	208.9
H	Brc1cscn1	Brc1csc[nH+]1	210.6
ethynyl	C#Cc1nc(Br)cs1	C#Cc1[nH+]c(Br)cs1	212.4
methoxy	COc1nc(Br)cs1	COc1[nH+]c(Br)cs1	214.5
vinyl	C=Cc1nc(Br)cs1	C=Cc1[nH+]c(Br)cs1	215.3
methylthio	CSc1nc(Br)cs1	CSc1[nH+]c(Br)cs1	216.3
hydroxymethyl	OCc1nc(Br)cs1	OCc1[nH+]c(Br)cs1	216.8
cyclopropyl	Brc1csc(C2CC2)n1	Brc1csc(C2CC2)[nH+]1	217.3
amino	Nc1nc(Br)cs1	Nc1[nH+]c(Br)cs1	217.6
isopropyl	CC(C)c1nc(Br)cs1	CC(C)c1[nH+]c(Br)cs1	217.9
acetamido	CC(=O)Nc1nc(Br)cs1	CC(=O)Nc1[nH+]c(Br)cs1	217.9
phenyl	Brc1csc(-c2ccccc2)n1	Brc1csc(-c2ccccc2)[nH+]1	218.1
tert-butyl	CC(C)(C)c1nc(Br)cs1	CC(C)(C)c1[nH+]c(Br)cs1	219.7
benzyl	Brc1csc(Cc2ccccc2)n1	Brc1csc(Cc2ccccc2)[nH+]1	221.0